Isomers (computed, gas phase, 298.15 K)

C17H30O2S (±1.3 kJ/mol):

isomer: ΔH relative to the lowest isomer listed (kJ/mol)
CC(C)[C@]12CC[C@H](C(C)(C)C)[C@@H]1CS[C@H](/C=C\O)OC2: 44.8
CC(C)[C@]12CC[C@H](C(C)(C)C)[C@H]1CS[C@H](/C=C\O)OC2: 0.0
CC(C)[C@]12CC[C@H](C(C)(C)C)[C@@H]1CS[C@H](/C=C/O)OC2: 59.6
CC(C)[C@]12CC[C@H](C(C)(C)C)[C@@H]1CS[C@@H](/C=C\O)OC2: 55.0

C12H16N4O2 (±1.2 kJ/mol):

CO/N=C\c1nc(C=O)c2c(n1)CC[C@H](CN)C2: 14.1
CO/N=C/c1nc(C=O)c2c(n1)CC[C@H](CN)C2: 0.0

C4H10N2O5S2 (±2 kJ/mol):

CS(=O)(=O)CNS(=O)(=O)CC(N)=O: 0.0
CS(=O)(=O)CS(=O)(=O)NCC(N)=O: 1.7

C6H12F3NOSi (±2 kJ/mol):

C[Si](C)(C)[C@H](CC(F)(F)F)N=O: 143.8
C[Si](C)(C)/C(CC(F)(F)F)=N/O: 85.0
C[Si](C)(C)[N@]1C[C@@H]1OC(F)(F)F: 0.0

C12H10FNO2S (±1.1 kJ/mol):

CS(=O)(=O)/C=C\c1ccc(F)c2cnccc12: 13.7
CS(=O)(=O)/C=C/c1ccc(F)c2cnccc12: 0.0

C6H9F3O5 (±1 kJ/mol):

COC(=O)C[C@H](O)[C@H](O)OC(F)(F)F: 0.0
COC(=O)C[C@H](O)[C@@H](O)OC(F)(F)F: 2.1

C6H12N2O (±0.8 kJ/mol):

CC/C=N\CNC(C)=O: 13.1
CC/C=N/CNC(C)=O: 0.0

C7H11Cl (±0.8 kJ/mol):

C=C(C)C/C=C/CCl: 0.0
C=C(C)C/C=C\CCl: 5.2